Proton affinity by substituent, computed (isolated molecules, 298.15 K, machine-learned potential, ±2 kJ/mol)

substituent: molecule | product | proton affinity (kJ/mol)
trifluoromethyl: O=C(CN[N+](=O)[O-])OCC(F)(F)F | O=[N+]([O-])NCC(=[OH+])OCC(F)(F)F | 787
H: COC(=O)CN[N+](=O)[O-] | COC(=[OH+])CN[N+](=O)[O-] | 817
methylthio: CSCOC(=O)CN[N+](=O)[O-] | CSCOC(=[OH+])CN[N+](=O)[O-] | 828
amino: NCOC(=O)CN[N+](=O)[O-] | NCOC(=[OH+])CN[N+](=O)[O-] | 833
acetoxy: CC(=O)OCOC(=O)CN[N+](=O)[O-] | CC(=O)OCOC(=[OH+])CN[N+](=O)[O-] | 836